Computed proton affinities (isolated molecules, 298.15 K, ±0.6 kcal/mol)

CC(=O)NC1CCN(NC(C)=O)CC1

| ion formed | atom | proton affinity (kcal/mol) |
| --- | --- | --- |
| CC(=O)NC1CC[NH+](NC(C)=O)CC1 | N | 230.7 |
| CC(=O)NC1CCN(NC(C)=[OH+])CC1 | O | 229.8 |

CC(C)(C)c1cccc(NCF)c1

| ion formed | atom | proton affinity (kcal/mol) |
| --- | --- | --- |
| CC(C)(C)c1cccc([NH2+]CF)c1 | N | 209.9 |

O=[N+]([O-])c1csnn1

| ion formed | atom | proton affinity (kcal/mol) |
| --- | --- | --- |
| O=[N+]([O-])c1csn[nH+]1 | N | 191.9 |
| O=[N+]([O-])c1cs[nH+]n1 | N | 185.4 |